Enthalpies of isomers, computed (gas phase, 298.15 K):

C4H8ClP (±0.16 kcal/mol):

isomer,enthalpy above the lowest of these (kcal/mol)
CP(C)/C=C\Cl,1.1
CP(C)/C=C/Cl,0.0

C12H19N5O2 (±0.3 kcal/mol):

isomer,enthalpy above the lowest of these (kcal/mol)
C#C[C@H]1COCC[C@H](Cc2nnno2)[C@H](C)[C@@H]1NN,0.0
C#C[C@H]1COCC[C@@H](Cc2nnno2)[C@H](C)[C@H]1NN,0.5
C#C[C@H]1COCC[C@H](Cc2nnno2)[C@@H](C)[C@H]1NN,0.6
C#C[C@H]1COCC[C@H](Cc2nnno2)[C@@H](C)[C@@H]1NN,1.1

C15H23P (±0.7 kcal/mol):

isomer,enthalpy above the lowest of these (kcal/mol)
CC(C)C[P@](C)[C@@H]1CCCc2ccccc21,2.5
Cc1ccc([C@@H]2CC[C@@H](P(C)C)CC2)cc1,0.0

C6H9NO2 (±0.4 kcal/mol):

isomer,enthalpy above the lowest of these (kcal/mol)
C#C[C@H](N)CCC(=O)O,14.6
C#CC[C@H](N)CC(=O)O,12.2
N[C@H](CO)c1ccco1,6.5
C#CC[C@H](N)C(=O)OC,24.7
CC#C[C@H](N)CC(=O)O,10.9
N[C@H](O)Cc1ccco1,0.0

C7H10BrN (±0.19 kcal/mol):

isomer,enthalpy above the lowest of these (kcal/mol)
N#CC[C@H]1CC[C@@H](Br)C1,0.6
N#CC[C@H]1CC[C@H](Br)C1,0.0

C10H19NO (±0.2 kcal/mol):

isomer,enthalpy above the lowest of these (kcal/mol)
CC(=O)[C@H]1CCCC[C@H]1N(C)C,3.6
CC(=O)[C@H]1CCCC[C@@H]1N(C)C,0.0

C13H22N4O6S (±0.3 kcal/mol):

isomer,enthalpy above the lowest of these (kcal/mol)
C#CN(NC(=O)O)[C@]1(C)C[C@H](NS(=O)(=O)[C@H]2NCCCCO2)CO1,0.0
C#CN(NC(=O)O)[C@]1(C)C[C@@H](NS(=O)(=O)[C@@H]2NCCCCO2)CO1,2.0
C#CN(NC(=O)O)[C@]1(C)C[C@@H](NS(=O)(=O)[C@H]2NCCCCO2)CO1,0.8
C#CN(NC(=O)O)[C@]1(C)C[C@H](NS(=O)(=O)[C@@H]2NCCCCO2)CO1,2.3

C9H12O3 (±0.2 kcal/mol):

isomer,enthalpy above the lowest of these (kcal/mol)
CC(=O)[C@H]1C[C@H](C2CC2)C(=O)O1,0.1
CC(=O)[C@H]1C[C@@H](C2CC2)C(=O)O1,0.0